**Computed acidities of CC(=O)OC1CC([N+](=O)[O-])CCC1=O (gas phase, 298.15 K, ±2 kJ/mol)**

ion formed: atom, deprotonation enthalpy (kJ/mol)
CC(=O)OC1C[C-]([N+](=O)[O-])CCC1=O: C, 1441.3
CC(=O)OC1CC([N+](=O)[O-])C[CH-]C1=O: C, 1461.3
CC(=O)O[C-]1CC([N+](=O)[O-])CCC1=O: C, 1467.7
[CH2-]C(=O)OC1CC([N+](=O)[O-])CCC1=O: C, 1501.4